**Bonds broken and formed, calculated (isolated molecules, 298.15 K, bond dissociation enthalpies in kJ/mol, from a machine-learned potential, ±1.8 kJ/mol)**

COC1CNCN1 + [H][H] (hydrogen) → CO (methanol) + C1CNCN1; broken O-C in COC1CNCN1 357.8, H-H in [H][H] (hydrogen) 435.4; formed O-H in CO (methanol) 438.1, C-H in C1CNCN1 386.5; ΔH 793.2 - 824.6 = -31.4 kJ/mol